**Cube of single atoms of Be and O, Be17O2, calculated**

Start (Å):
Be -0.02 -0.05 0.05
Be 1.55 -0.02 -0.09
Be 3.18 -0.06 -0.02
Be 3.42 1.47 -0.12
Be 3.33 2.95 -0.02
Be 2.03 3.42 0.00
Be 0.48 3.37 0.01
Be 0.04 2.25 0.04
Be -0.05 0.02 2.46
Be 2.28 -0.08 3.42
Be 3.34 0.52 3.30
Be 3.33 2.12 3.26
Be 3.00 3.30 3.36
Be 1.37 3.36 3.27
Be 0.02 3.18 3.33
Be -0.06 1.60 3.42
O 3.37 0.02 1.67
Be 3.34 3.34 1.65
O -0.08 3.40 1.68

Relaxed: Be17O2
Energy released: 5093 kJ/mol, ±2%


**Cube of single atoms of S, S19**

Start (Å):
S -0.04 -0.00 -0.03
S 1.92 -0.10 0.11
S 3.77 0.03 -0.07
S 3.91 1.68 0.00
S 4.01 3.58 0.00
S 2.54 4.04 0.03
S 0.63 4.11 0.02
S -0.06 2.81 -0.01
S -0.01 -0.10 2.91
S 2.74 -0.00 4.04
S 4.03 0.77 4.01
S 3.90 2.48 4.01
S 3.58 3.83 3.94
S 1.64 3.96 4.09
S 0.10 3.83 3.99
S 0.01 1.88 4.12
S 4.09 0.05 2.03
S 3.96 3.98 2.04
S 0.01 3.97 1.99

Relaxed: S14 and S5
Energy released: 5828 kJ/mol, ±2%

Heated to 2200 K, 1.5 ps at each temperature: S9, 2 S3 and 2 S2


**Pair of linked rings of single atoms of C, C24**

Start (Å):
C 3.22 -0.14 0.14
C 2.53 1.52 -0.01
C 1.61 2.57 -0.01
C 0.03 3.06 0.00
C -1.53 2.81 0.01
C -2.74 1.43 0.10
C -2.94 0.08 -0.08
C -2.64 -1.53 0.17
C -1.70 -2.75 0.09
C 0.00 -3.09 -0.06
C 1.53 -2.59 0.02
C 2.58 -1.62 -0.00
C 6.37 -0.04 0.02
C 5.88 0.04 1.45
C 4.69 0.01 2.55
C 3.28 0.03 3.09
C 1.54 0.04 2.82
C 0.63 -0.05 1.42
C 0.22 -0.00 0.01
C 0.58 -0.09 -1.55
C 1.67 0.05 -2.73
C 3.27 0.05 -3.02
C 4.68 -0.11 -2.59
C 5.89 -0.01 -1.56

Relaxed: 2 C12
Energy released: 951 kcal/mol, ±2%

Heated to 2200 K, 1.5 ps at each temperature: C24


**Star of single atoms of O and Si, Si10O11**

Start (Å):
O -0.04 5.53 -0.06
Si -0.57 3.99 -0.07
O -1.02 2.58 -0.10
Si -1.48 1.06 -0.01
O -1.98 -0.60 -0.05
Si -2.55 -2.14 0.07
O -2.98 -3.70 0.00
Si -1.48 -3.26 -0.05
O -0.15 -2.20 0.02
Si 1.07 -1.24 -0.01
O 2.44 -0.31 -0.05
Si 3.84 0.73 -0.05
O 5.03 1.63 -0.02
Si 2.40 1.73 0.09
O 0.79 1.66 -0.07
Si -2.49 1.82 -0.03
O -4.17 1.64 -0.12
Si -3.76 0.70 -0.07
O 1.48 -3.19 -0.10
Si 2.87 -4.19 -0.10
O 2.54 -2.08 -0.04

Relaxed: Si10O11
Energy released: 9719 kJ/mol, ±2%

Relaxed positions (Å):
O (0.59, 3.42, -0.99); Si (0.09, 2.14, -0.03); O (0.38, 0.60, -0.54); Si (-2.42, -1.43, 0.51); O (-2.81, -1.95, 2.04); Si (-2.23, -3.37, 2.71); O (-1.19, -3.89, 1.52); Si (-0.77, -3.05, 0.17); O (0.75, -2.50, 0.34); Si (2.08, -2.43, -0.64); O (3.08, 4.42, 0.08); Si (2.52, 5.90, 0.62); O (3.16, 7.23, 0.89); Si (1.48, 4.01, 0.26); O (1.01, 2.75, 1.21); Si (-1.29, 0.45, -0.25); O (-2.14, 0.18, -1.67); Si (-3.51, -0.77, -1.55); O (-0.82, -3.98, -1.17); Si (0.27, -4.25, -2.40); O (1.55, -3.32, -1.95)